Heats of reaction (computed, isolated molecules, 298.15 K, machine-learned potential, ±0.7 kcal/mol)

reaction: type; ΔH (kcal/mol); ΔG (kcal/mol)
N#CCC(O)C(O)CC=O + ClCl (chlorine) -> N#CC(Cl)C(O)C(O)CC=O + Cl (hydrogen chloride): chlorination of a saturated carbon; -22.1; -21.5
N#CCC(O)C(O)CC=O + OO (hydrogen peroxide) -> N#CCC(O)C(O)CC(=O)O + O (water): oxidation of the C(=O)-H group with hydrogen peroxide; -88.1; -86.5
CC(C)(C)C1=CC(=O)OC1=O + Cl (hydrogen chloride) -> CC(C)(C)C1C(=O)OC(=O)C1Cl: addition of hydrogen chloride to the C=C bond; -4.5; 6.4
CC(C)(C)C1=CC(=O)OC1=O + O (water) -> CC(C)(C)C1C(=O)OC(=O)C1O: addition of water to the C=C bond; -3.7; 7.7
O=C1CCC(S)CC1Br + ClCl (chlorine) -> O=C1CCC(S)CC1(Cl)Br + Cl (hydrogen chloride): chlorination of a saturated carbon; -24.8; -24.0
O=C1CCC(S)CC1Br + NO (hydroxylamine) -> ON=C1CCC(S)CC1Br + O (water): oxime formation; -12.7; -11.0
COC(=O)c1ccns1 + O[N+](=O)[O-] (nitric acid) -> COC(=O)c1sncc1[N+](=O)[O-] + O (water): nitration of the aromatic ring with nitric acid; -20.0; -18.6
COC(=O)c1ccns1 + ClCl (chlorine) -> COC(=O)c1sncc1Cl + Cl (hydrogen chloride): chlorination of the aromatic ring; -24.5; -23.9
C#CCCC(O)CN + [H][H] (hydrogen) -> C=CCCC(O)CN: hydrogenation of the C#C bond to C=C; -39.2; -30.3
C#CCCC(O)CN + C (methane) -> C#CCCCO + CCN (ethylamine): exchange of groups with methane; 9.2; 6.7
CCCNC(=O)NCCl + C (methane) -> CCC (propane) + CNC(=O)NCCl: exchange of groups with methane; 5.1; 2.9
CCCNC(=O)NCCl + ClCl (chlorine) -> O=C(NCCl)NCCCCl + Cl (hydrogen chloride): chlorination of a saturated carbon; -29.8; -29.2
C#Cc1ccc(C(C)C)o1 + ClCl (chlorine) -> C#Cc1oc(C(C)C)cc1Cl + Cl (hydrogen chloride): chlorination of the aromatic ring; -26.4; -25.9
C#Cc1ccc(C(C)C)o1 + O[N+](=O)[O-] (nitric acid) -> C#Cc1oc(C(C)C)cc1[N+](=O)[O-] + O (water): nitration of the aromatic ring with nitric acid; -25.9; -24.5
Brc1cnc(Br)nc1 + Cl (hydrogen chloride) -> Clc1ncc(Br)cn1 + Br (hydrogen bromide): exchange of bromine for chlorine; 0.2; 0.2
Brc1cnc(Br)nc1 + ClCl (chlorine) -> Clc1nc(Br)ncc1Br + Cl (hydrogen chloride): chlorination of the aromatic ring; -28.5; -28.3
CC#CCC(=O)NCOC(C)=O + C (methane) -> CC#CC + CC(=O)NCOC(C)=O: exchange of groups with methane; 2.8; 0.7
CC#CCC(=O)NCOC(C)=O + ClCl (chlorine) -> CC(=O)OCNC(=O)CC#CCCl + Cl (hydrogen chloride): chlorination of a saturated carbon; -23.5; -22.3
N#CCC(=O)Nc1cccc(O)c1 + ClCl (chlorine) -> N#CCC(=O)Nc1cccc(O)c1Cl + Cl (hydrogen chloride): chlorination of the aromatic ring; -29.3; -28.5
N#CCC(=O)Nc1cccc(O)c1 + C (methane) -> CCC#N + O=CNc1cccc(O)c1: exchange of groups with methane; 6.6; 4.5
CCC(O)(Cc1cccs1)OC + O[N+](=O)[O-] (nitric acid) -> CCC(O)(Cc1cc([N+](=O)[O-])cs1)OC + O (water): nitration of the aromatic ring with nitric acid; -28.7; -26.8
CCC(O)(Cc1cccs1)OC + C (methane) -> CCC(O)OC + CCc1cccs1 (2-ethylthiophene): exchange of groups with methane; 7.1; 3.8
C=CC(C)CCCO + O (water) -> CC(CCO)CCCO: addition of water to the C=C bond; -8.2; 3.7
C=CC(C)CCCO + O (water) -> CC(O)C(C)CCCO: addition of water to the C=C bond; -11.4; 1.0